## Conformers of C[C@@H]1CCC=C[C@@H]1[S@@](C)=O, computed (gas phase, atoms numbered as in the SMILES, hydrogens last, machine-learned potential, ±0.1 kcal/mol)

| conformer | shape | energy above the lowest (kcal/mol) |
| --- | --- | --- |
| 1 | C6-C7-S8-C9 48° | 0.00 |
| 2 | C6-C7-S8-C9 73° | 0.47 |
| 3 | C6-C7-S8-C9 -58° | 1.41 |
| 4 | C6-C7-S8-C9 -41° | 2.24 |
| 5 | C6-C7-S8-C9 147° | 2.83 |